Electron affinities of radicals, calculated (isolated molecules, 298.15 K, machine-learned potential, ±2 kJ/mol)

radical: anion, electron affinity (kJ/mol)
[CH2]S(=O)(=O)C1CCN(CO)C1: [CH2-]S(=O)(=O)C1CCN(CO)C1, 231
CS(=O)(=O)[C]1CCN(CO)C1: CS(=O)(=O)[C-]1CCN(CO)C1, 192
CS(=O)(=O)C1CCN(C[O])C1: CS(=O)(=O)C1CCN(C[O-])C1, 253
[CH2]S(=O)(=O)C1CCN(Cl)C1: [CH2-]S(=O)(=O)C1CCN(Cl)C1, 249
CS(=O)(=O)[C]1CCN(Cl)C1: CS(=O)(=O)[C-]1CCN(Cl)C1, 218